## Calculated tautomers (isolated molecules, 298.15 K, from a machine-learned potential, ±3 kJ/mol)

| tautomer A | tautomer B | ΔH (A to B) (kJ/mol) | ΔG (A to B) (kJ/mol) |
| --- | --- | --- | --- |
| OC(C=Cc1ccc(C(F)(F)F)cc1)=C[SiH3] | O=C(C=Cc1ccc(C(F)(F)F)cc1)C[SiH3] | -30.1 | -31.8 |
| C=Cc1cccc(NCOC(=C)O)c1 | C=Cc1cccc(NCOC(C)=O)c1 | -115.6 | -117.9 |
| NCN=C(O)NCN | NCNC(=O)NCN | -56.2 | -56.6 |